# Enthalpies of homolysis (calculated, gas phase, 298.15 K, machine-learned potential, ±0.02 eV)

## OCc1ccnc(Cc2ccccc2)n1

bond	radicals formed	enthalpy of homolysis (eV)
C-H	OCc1[c]cnc(Cc2ccccc2)n1 + [H] (hydrogen atom)	4.974
C-H	OCc1ccnc(Cc2[c]cccc2)n1 + [H] (hydrogen atom)	4.898
C-H	OCc1ccnc(Cc2cc[c]cc2)n1 + [H] (hydrogen atom)	4.895
C-H	OCc1ccnc(Cc2c[c]ccc2)n1 + [H] (hydrogen atom)	4.880
C-H	OCc1c[c]nc(Cc2ccccc2)n1 + [H] (hydrogen atom)	4.652
O-H	[O]Cc1ccnc(Cc2ccccc2)n1 + [H] (hydrogen atom)	4.620
C-C	[CH2]O + [c]1ccnc(Cc2ccccc2)n1	4.221
C-C	[CH2]c1nccc(CO)n1 + [c]1ccccc1 (phenyl radical)	4.044
C-C	OCc1ccn[c]n1 + [CH2]c1ccccc1 (benzyl radical)	3.927
C-O	[OH] (hydroxyl radical) + [CH2]c1ccnc(Cc2ccccc2)n1	3.699
C-H	OCc1ccnc([CH]c2ccccc2)n1 + [H] (hydrogen atom)	3.607
C-H	O[CH]c1ccnc(Cc2ccccc2)n1 + [H] (hydrogen atom)	3.436

## CC(=O)NCNC(=O)c1cccc(CO)c1

bond	radicals formed	enthalpy of homolysis (eV)
C-H	CC(=O)NCNC(=O)c1cc[c]c(CO)c1 + [H] (hydrogen atom)	4.892
C-H	CC(=O)NCNC(=O)c1c[c]cc(CO)c1 + [H] (hydrogen atom)	4.891
C-H	CC(=O)NCNC(=O)c1[c]c(CO)ccc1 + [H] (hydrogen atom)	4.861
C-H	CC(=O)NCNC(=O)c1[c]ccc(CO)c1 + [H] (hydrogen atom)	4.839
N-H	CC(=O)[N]CNC(=O)c1cccc(CO)c1 + [H] (hydrogen atom)	4.765
N-H	CC(=O)NC[N]C(=O)c1cccc(CO)c1 + [H] (hydrogen atom)	4.756
O-H	CC(=O)NCNC(=O)c1cccc(C[O])c1 + [H] (hydrogen atom)	4.557
C-C	CC(=O)NCN[C]=O + OCc1c[c]ccc1	4.445
C-C	CC(=O)NCNC(=O)c1c[c]ccc1 + [CH2]O	4.313
C-N	CC(=O)NC[NH] + O=[C]c1cccc(CO)c1	4.303
C-N	C[C]=O (acetyl radical) + [NH]CNC(=O)c1cccc(CO)c1	4.301
C-H	[CH2]C(=O)NCNC(=O)c1cccc(CO)c1 + [H] (hydrogen atom)	4.262
C-N	CC([NH])=O + [CH2]NC(=O)c1cccc(CO)c1	4.050
C-N	[CH2]NC(C)=O + [NH]C(=O)c1cccc(CO)c1	4.027
C-H	CC(=O)N[CH]NC(=O)c1cccc(CO)c1 + [H] (hydrogen atom)	3.975
C-C	[CH3] (methyl radical) + O=[C]NCNC(=O)c1cccc(CO)c1	3.880
C-H	CC(=O)NCNC(=O)c1cccc([CH]O)c1 + [H] (hydrogen atom)	3.635
C-O	[CH2]c1cccc(C(=O)NCNC(C)=O)c1 + [OH] (hydroxyl radical)	3.536

## CC(C)C1CCCCO1

bond	radicals formed	enthalpy of homolysis (eV)
C-H	[CH2]C(C)C1CCCCO1 + [H] (hydrogen atom)	4.409
C-H	CC(C)C1CC[CH]CO1 + [H] (hydrogen atom)	4.353
C-H	CC(C)C1[CH]CCCO1 + [H] (hydrogen atom)	4.345
C-H	CC(C)C1C[CH]CCO1 + [H] (hydrogen atom)	4.285
C-H	C[C](C)C1CCCCO1 + [H] (hydrogen atom)	4.251
C-H	CC(C)C1CCC[CH]O1 + [H] (hydrogen atom)	4.166
C-H	CC(C)[C]1CCCCO1 + [H] (hydrogen atom)	4.124
C-C	[CH3] (methyl radical) + C[CH]C1CCCCO1	3.851
C-C	C[CH]C (isopropyl radical) + [CH]1CCCCO1	3.728

## CC(C)(C=NO)c1c[nH]c(F)n1

bond	radicals formed	enthalpy of homolysis (eV)
C-F	CC(C)(C=NO)c1c[nH][c]n1 + [F] (fluorine atom)	5.607
C-H	CC(C)(C=NO)c1[c][nH]c(F)n1 + [H] (hydrogen atom)	5.245
C-H	CC(C)([C]=NO)c1c[nH]c(F)n1 + [H] (hydrogen atom)	4.512
C-H	[CH2]C(C)(C=NO)c1c[nH]c(F)n1 + [H] (hydrogen atom)	4.457
C-C	C[C](C)C=NO + Fc1n[c]c[nH]1	4.005
N-H	CC(C)(C=NO)C1=C[N]C(F)=N1 + [H] (hydrogen atom)	3.844
O-H	CC(C)(C=N[O])c1c[nH]c(F)n1 + [H] (hydrogen atom)	3.641
C-C	C[C](C)c1c[nH]c(F)n1 + [CH]=NO	3.601
C-C	[CH3] (methyl radical) + C[C](C=NO)c1c[nH]c(F)n1	2.860
N-O	CC(C)(C=[N])c1c[nH]c(F)n1 + [OH] (hydroxyl radical)	2.627

## C=C(C)c1ccc(C(F)F)o1

bond	radicals formed	enthalpy of homolysis (eV)
C-C	C=[C]C + FC(F)c1cc[c]o1	5.403
C-H	C=C(C)c1c[c]c(C(F)F)o1 + [H] (hydrogen atom)	5.244
C-H	C=C(C)c1[c]cc(C(F)F)o1 + [H] (hydrogen atom)	5.205
C-H	[CH]=C(C)c1ccc(C(F)F)o1 + [H] (hydrogen atom)	4.924
C-C	C=C(C)c1cc[c]o1 + F[CH]F	4.860
C-F	C=C(C)c1ccc([CH]F)o1 + [F] (fluorine atom)	4.502
C-C	C=[C]c1ccc(C(F)F)o1 + [CH3] (methyl radical)	4.161
C-H	C=C(C)c1ccc([C](F)F)o1 + [H] (hydrogen atom)	4.001
C-H	[CH2]C(=C)c1ccc(C(F)F)o1 + [H] (hydrogen atom)	3.911

## N#Cc1ccc(Cc2ccccc2)o1

bond	radicals formed	enthalpy of homolysis (eV)
C-C	[C]#N + [c]1ccc(Cc2ccccc2)o1	6.041
C-H	N#Cc1c[c]c(Cc2ccccc2)o1 + [H] (hydrogen atom)	5.252
C-H	N#Cc1[c]cc(Cc2ccccc2)o1 + [H] (hydrogen atom)	5.236
C-H	N#Cc1ccc(Cc2cc[c]cc2)o1 + [H] (hydrogen atom)	4.902
C-H	N#Cc1ccc(Cc2[c]cccc2)o1 + [H] (hydrogen atom)	4.897
C-H	N#Cc1ccc(Cc2c[c]ccc2)o1 + [H] (hydrogen atom)	4.892
C-C	N#Cc1cc[c]o1 + [CH2]c1ccccc1 (benzyl radical)	4.406
C-C	[CH2]c1ccc(C#N)o1 + [c]1ccccc1 (phenyl radical)	3.803
C-H	N#Cc1ccc([CH]c2ccccc2)o1 + [H] (hydrogen atom)	3.481

## C=CC1CN([N+](=O)[O-])CCO1

bond	radicals formed	enthalpy of homolysis (eV)
C-H	[CH]=CC1CN([N+](=O)[O-])CCO1 + [H] (hydrogen atom)	4.845
C-H	C=[C]C1CN([N+](=O)[O-])CCO1 + [H] (hydrogen atom)	4.776
C-C	[CH]=C (vinyl radical) + O=[N+]([O-])N1C[CH]OCC1	4.304
C-H	C=CC1CN([N+](=O)[O-])C[CH]O1 + [H] (hydrogen atom)	4.268
C-H	C=CC1[CH]N([N+](=O)[O-])CCO1 + [H] (hydrogen atom)	4.126
C-H	C=CC1CN([N+](=O)[O-])[CH]CO1 + [H] (hydrogen atom)	4.098
C-H	C=C[C]1CN([N+](=O)[O-])CCO1 + [H] (hydrogen atom)	3.617
N-N	C=CC1C[N]CCO1 + O=[N+][O-]	2.060